# Isomers, calculated (isolated molecules, 298.15 K)

## C10H10O (±0.2 kcal/mol)

isomer	enthalpy above the lowest of these (kcal/mol)
C#CC[C@H]1C=C[C@H](C=O)C=C1	0.1
C#CC[C@H]1C=C[C@@H](C=O)C=C1	0.0

## C6H10O3 (±0.19 kcal/mol)

isomer	enthalpy above the lowest of these (kcal/mol)
COC[C@@H](O)/C=C\C=O	2.0
COC[C@@H](O)/C=C/C=O	0.0

## C10H18ClN3O2S (±0.7 kcal/mol)

isomer	enthalpy above the lowest of these (kcal/mol)
CN(C)[C@@]12CCS[C@@H]1[C@H](NO)C[C@@]2(Cl)C(N)=O	33.2
CC(=O)[C@@H](N)C(=O)NNC(C)(C)[C@]1(Cl)CCS1	18.9
C[C@@]1(O)[C@@H](C(=O)N[C@@H]2CCSCN2)C[C@@]1(N)Cl	0.0